**Computed conformers of C=CO[C@@H](/C=C\OC(F)(F)F)C1CC1 (isolated molecules, atoms numbered as in the SMILES, hydrogens last, ±0.1 kcal/mol)**

conformer,shape,energy above the lowest (kcal/mol)
1,C1-C2-O3-C4 1°; C2-O3-C4-C5 76°; O3-C4-C5-C6 -134°; C5-C6-O7-C8 160°; C6-O7-C8-F9 -180°,0.00
2,C1-C2-O3-C4 -169°; C2-O3-C4-C5 72°; O3-C4-C5-C6 -118°; C5-C6-O7-C8 -177°; C6-O7-C8-F9 -60°,1.81
3,C1-C2-O3-C4 162°; C2-O3-C4-C5 161°; O3-C4-C5-C6 -137°; C5-C6-O7-C8 179°; C6-O7-C8-F9 62°,2.15
4,C1-C2-O3-C4 -167°; C2-O3-C4-C5 71°; O3-C4-C5-C6 -140°; C5-C6-O7-C8 180°; C6-O7-C8-F9 -59°,2.26
5,C1-C2-O3-C4 -2°; C2-O3-C4-C5 147°; O3-C4-C5-C6 -139°; C5-C6-O7-C8 165°; C6-O7-C8-F9 -179°,2.48